Conformers of CC(=O)NCC(=O)Nc1cccc(N)c1, computed (gas phase, atoms numbered as in the SMILES, hydrogens last, ±0.1 kcal/mol)

conformer	shape	energy above the lowest (kcal/mol)
1	C1-C2-N4-C5 179°; C2-N4-C5-C6 -83°; N4-C5-C6-O7 -112°; C5-C6-N8-C9 -177°; C6-N8-C9-C10 179°; hydrogen bond N8-H···O3 1.96 Å	0.00
2	C1-C2-N4-C5 -179°; C2-N4-C5-C6 -83°; N4-C5-C6-O7 -113°; C5-C6-N8-C9 -176°; C6-N8-C9-C10 -5°; hydrogen bond N8-H···O3 1.96 Å	0.52
3	C1-C2-N4-C5 -180°; C2-N4-C5-C6 179°; N4-C5-C6-O7 1°; C5-C6-N8-C9 -179°; C6-N8-C9-C10 -178°	1.87
4	C1-C2-N4-C5 180°; C2-N4-C5-C6 -179°; N4-C5-C6-O7 0°; C5-C6-N8-C9 179°; C6-N8-C9-C10 0°	2.63